Enthalpies of isomers, computed (gas phase, 298.15 K):

**C18H31N3O2 (±0.3 kcal/mol)**

isomer,relative enthalpy (kcal/mol)
O=C(N[C@H]1CCCCC[C@@H]2CCC[C@H]21)N[C@H]1CO[C@H]2CNC[C@H]12,16.1
O=C(N[C@@H]1CCCCC[C@H]2CCC[C@@H]21)N[C@H]1CO[C@H]2CNC[C@H]12,17.5
O=C(N[C@H]1CO[C@@H]2CNC[C@@H]21)N[C@H]1CCCCC[C@@H]2CCC[C@H]21,0.0
O=C(N[C@H]1CO[C@H]2CNC[C@@H]12)N[C@H]1CCCCC[C@H]2CCC[C@H]21,6.3

**C7H8N2O (±0.5 kcal/mol)**

isomer,relative enthalpy (kcal/mol)
C=Cc1c[nH]c(C(C)=O)n1,13.6
CC(=O)c1cccc(N)n1,0.0
O=Cc1c[nH]c(C2CC2)n1,29.2
O=Cc1nc(C2CC2)c[nH]1,28.8
C=Cc1nc(C(C)=O)c[nH]1,15.1
NCc1cccc(C=O)n1,16.3

**C9H13F2NO (±0.2 kcal/mol)**

isomer,relative enthalpy (kcal/mol)
C#CN(O)[C@@H]1CC[C@@H](C(F)F)CC1,0.0
C#CN(O)[C@@H]1CC[C@H](C(F)F)CC1,0.8

**C15H15N3O5 (±0.3 kcal/mol)**

isomer,relative enthalpy (kcal/mol)
O=C(O)[C@]1(Oc2ccc3cnccc3n2)CCCO[C@@H]1/C=N/O,1.8
O=C(O)[C@]1(Oc2ccc3cnccc3n2)CCCO[C@H]1/C=N/O,0.0
O=C(O)[C@]1(Oc2ccc3cnccc3n2)CCCO[C@H]1/C=N\O,3.9
O=C(O)[C@]1(Oc2ccc3cnccc3n2)CCCO[C@@H]1/C=N\O,2.3

**C8H11N3O2 (±0.6 kcal/mol)**

isomer,relative enthalpy (kcal/mol)
CCc1cc(C(N)=O)cn1C(N)=O,0.0
OCc1cccc(NN/C=N\O)c1,88.9
NC(=O)c1cncc(CNCO)c1,25.9
O=C(OC1CCCC1)n1cncn1,29.7
COC(=O)N1CCCc2nc[nH]c21,16.0

**C2H5BrN2O2 (±0.3 kcal/mol)**

isomer,relative enthalpy (kcal/mol)
CN(CBr)[N+](=O)[O-],69.8
O=C(NBr)NCO,0.0
N[C@H](Br)C[N+](=O)[O-],51.0
O=[N+]([O-])CNCBr,57.8
CONC(=O)NBr,46.0

**C8H13F (±0.19 kcal/mol)**

isomer,relative enthalpy (kcal/mol)
C[C@H]1[C@@H]2CCCC[C@@]12F,27.2
C[C@H]1[C@H]2CCCC[C@]12F,28.3
C[C@H]1[C@H]2CCCC[C@@]12F,1.9
C[C@H]1[C@@H]2CCCC[C@]12F,0.0

**C3H7ClN2OS (±0.4 kcal/mol)**

isomer,relative enthalpy (kcal/mol)
O=C(NCS)NCCl,0.0
OCCNC(=S)NCl,38.4
OCNC(=S)NCCl,10.3
CONC(=S)NCCl,54.3
CSNC(=O)NCCl,4.7
N[C@H](Cl)C(=O)NCS,4.9
COCNC(=S)NCl,46.7
N[C@H](S)C(=O)NCCl,5.7